Computed reaction enthalpies from bond strengths (isolated molecules, 298.15 K, bond dissociation enthalpies in kJ/mol, from a machine-learned potential, ±2 kJ/mol):

Fc1cnc[nH]1 + Cl → Fc1[nH]cnc1Cl + [H][H]; broken C-H in Fc1cnc[nH]1 497.9, Cl-H in Cl 431.1; formed C-Cl in Fc1[nH]cnc1Cl 417.2, H-H in [H][H] 435.4; ΔH 929.0 - 852.6 = 76.4 kJ/mol

N#CCc1cnc[nH]1 + N → NCc1cnc[nH]1 + C#N; broken C-C in N#CCc1cnc[nH]1 439.8, N-H in N 448.6; formed C-N in NCc1cnc[nH]1 306.5, C-H in C#N 528.3; ΔH 888.4 - 834.8 = 53.6 kJ/mol

N#Cc1ccc(-c2cnc[nH]2)cc1 + F → Fc1ccc(-c2cnc[nH]2)cc1 + C#N; broken C-C in N#Cc1ccc(-c2cnc[nH]2)cc1 560.6, F-H in F 570.3; formed C-F in Fc1ccc(-c2cnc[nH]2)cc1 529.4, C-H in C#N 528.3; ΔH 1130.9 - 1057.7 = 73.2 kJ/mol